# Electron affinities of radicals, computed (isolated molecules, 298.15 K, ±0.5 kcal/mol)

radical: anion | electron affinity (kcal/mol)
- COc1ccc([C]2CCC(OC)C2=O)cc1: COc1ccc([C-]2CCC(OC)C2=O)cc1 | 46.4
- CO[C]1CCC(c2ccc(OC)cc2)C1=O: COc1ccc(C2CC[C-](OC)C2=O)cc1 | 34.6
- CSc1cccc(C(=O)[CH]N)c1: CSc1cccc(C(=O)[CH-]N)c1 | 34.1
- CSc1cccc(C(=O)C[NH])c1: CSc1cccc(C(=O)C[NH-])c1 | 36.6
- CCCC([O])CSC: CCCC([O-])CSC | 52.3